Reaction thermochemistry (computed, isolated molecules, 298.15 K, ±0.8 kcal/mol)

reaction	heat of reaction (kcal/mol)	ΔG (kcal/mol)
COC(=O)c1cccc(CCS)c1 + ClCl (chlorine) → COC(=O)c1cccc(C(Cl)CS)c1 + Cl (hydrogen chloride)	-29.5	-28.8
COC(=O)c1cccc(CCSC)c1 + O (water) → CO (methanol) + CSCCc1cccc(C(=O)O)c1	5.0	3.6
COC(=O)c1cccc(CC[N+](=O)[O-])c1 + ClCl (chlorine) → O=C(OCCl)c1cccc(CC[N+](=O)[O-])c1 + Cl (hydrogen chloride)	-26.7	-26.1
COC(=O)c1cccc(CCc2ccccc2)c1 + C (methane) → COC=O (methyl formate) + Cc1cccc(CCc2ccccc2)c1	10.1	6.9
COCCc1cccc(-c2ccccc2)c1 + ClCl (chlorine) → COC(Cl)Cc1cccc(-c2ccccc2)c1 + Cl (hydrogen chloride)	-34.9	-33.7
COCCc1cccc(C(=O)O)c1 + ClCl (chlorine) → COCC(Cl)c1cccc(C(=O)O)c1 + Cl (hydrogen chloride)	-28.5	-27.9
COCCc1cccc(CO)c1 + ClCl (chlorine) → COCC(Cl)c1cccc(CO)c1 + Cl (hydrogen chloride)	-28.9	-28.0
COCCc1cccc(O)c1 + ClCl (chlorine) → COCCc1cccc(O)c1Cl + Cl (hydrogen chloride)	-31.1	-30.3
COCCc1cccc(OC(C)=O)c1 + ClCl (chlorine) → COCCc1cc(Cl)cc(OC(C)=O)c1 + Cl (hydrogen chloride)	-29.0	-28.4
COCCc1cccc(OC)c1 + C (methane) → CCOC + COc1cccc(C)c1	2.7	0.1
COCCc1cccc(S(C)(=O)=O)c1 + ClCl (chlorine) → COCCc1ccc(Cl)c(S(C)(=O)=O)c1 + Cl (hydrogen chloride)	-25.8	-25.0
COCCc1cccc(S)c1 + O[N+](=O)[O-] (nitric acid) → COCCc1ccc([N+](=O)[O-])c(S)c1 + O (water)	-28.0	-25.6